Geometry and vibrations (computed, isolated molecules, Å, at the energy minimum)

CCCC(=O)O/N=C/C(=O)OC, C7H11NO4

Vibrational wavenumbers, cm⁻¹: 26, 47, 69, 71, 123, 134, 157, 180, 183, 219, 282, 295, 296, 329, 386, 468, 547, 607, 625, 726, 746, 792, 858, 888, 895, 927, 963, 1013, 1074, 1081, 1107, 1127, 1166, 1185, 1222, 1258, 1307, 1308, 1372, 1383, 1402, 1422, 1454, 1484, 1493, 1497, 1508, 1508, 1519, 1658, 1786, 1846, 3039, 3052, 3063, 3069, 3093, 3104, 3116, 3132, 3153, 3177, 3188
Zero-point energy: 480 kJ/mol
Entropy at 298.15 K (vibrations below 60 cm^-1 counted as 60): 486.6 J/(mol K)
Rotational constants (GHz): 1.993, 0.366, 0.320

23
CCCC(=O)O/N=C/C(=O)OC
C 2.7076 -2.4685 -1.2615
C 2.0877 -1.2666 -1.9601
C 0.9248 -0.6696 -1.1811
C -0.2920 -1.5517 -1.2301
O -0.4136 -2.5532 -1.8677
O -1.3962 -1.1711 -0.4826
N -1.2170 0.0218 0.2164
C -2.2819 0.3024 0.8572
C -2.3436 1.5351 1.6844
O -3.3399 1.8303 2.2955
O -1.2175 2.2427 1.6714
C -1.2656 3.4362 2.4652
H 1.9810 -3.2708 -1.1500
H 3.5522 -2.8564 -1.8284
H 3.0700 -2.1935 -0.2701
H 1.7462 -1.5494 -2.9554
H 2.8405 -0.4878 -2.0875
H 0.6330 0.3066 -1.5714
H 1.1908 -0.4954 -0.1383
H -3.1686 -0.3199 0.8328
H -0.2942 3.8994 2.3442
H -2.0554 4.0922 2.1102
H -1.4484 3.1871 3.5069

N#C[C@@H]1CC[C@H]1NCc1cc(NN)[nH]n1, C9H14N6

Vibrational wavenumbers, cm⁻¹: 30, 43, 51, 80, 90, 126, 160, 175, 220, 233, 274, 317, 343, 366, 421, 469, 512, 525, 536, 567, 596, 632, 696, 712, 742, 779, 787, 797, 816, 848, 931, 949, 955, 975, 1000, 1017, 1044, 1066, 1069, 1105, 1122, 1126, 1166, 1183, 1204, 1220, 1228, 1261, 1266, 1270, 1306, 1318, 1338, 1356, 1364, 1402, 1407, 1466, 1482, 1490, 1494, 1510, 1511, 1566, 1625, 1688, 2282, 2993, 3057, 3076, 3086, 3092, 3114, 3138, 3153, 3257, 3472, 3502, 3544, 3595, 3688
Zero-point energy: 637 kJ/mol
Entropy at 298.15 K (vibrations below 60 cm^-1 counted as 60): 504.0 J/(mol K)
Rotational constants (GHz): 1.045, 0.336, 0.295

29
N#C[C@@H]1CC[C@H]1NCc1cc(NN)[nH]n1
N -2.9307 0.9878 1.1025
C -2.6095 0.9668 -0.0095
C -2.1735 0.8955 -1.3943
C -2.8267 -0.1604 -2.3215
C -1.4395 -0.3729 -2.9648
C -0.8048 0.2305 -1.7005
N 0.3014 1.1349 -1.8886
C 0.7876 1.7189 -0.6326
C 1.2665 0.7226 0.3791
C 0.5814 0.2235 1.5103
C 1.4513 -0.7039 2.0458
N 1.3114 -1.5822 3.1185
N 2.5591 -1.9793 3.6683
N 2.5429 -0.7192 1.2599
N 2.4596 0.1575 0.2296
H -2.1979 1.8864 -1.8462
H -3.1473 -1.0291 -1.7514
H -3.6412 0.1819 -2.9525
H -1.1558 -1.3859 -3.2357
H -1.2876 0.2959 -3.8105
H -0.6192 -0.5534 -0.9556
H 1.0677 0.6258 -2.3156
H -0.0189 2.3141 -0.2018
H 1.6008 2.3977 -0.8823
H -0.3990 0.4915 1.8642
H 0.6549 -1.2263 3.7983
H 2.8404 -1.3588 4.4189
H 2.4494 -2.9098 4.0423
H 3.3771 -1.2504 1.4257

C=C[C@@H]1C[C@@H](N(C)C)CCC1=O, C10H17NO

Vibrational wavenumbers, cm⁻¹: 58, 64, 82, 107, 158, 211, 228, 239, 275, 332, 348, 381, 415, 445, 474, 500, 522, 540, 628, 650, 712, 768, 830, 862, 900, 932, 937, 967, 1009, 1021, 1034, 1048, 1069, 1075, 1103, 1119, 1142, 1151, 1162, 1189, 1236, 1240, 1271, 1299, 1306, 1323, 1338, 1347, 1368, 1380, 1387, 1395, 1442, 1461, 1464, 1476, 1490, 1500, 1505, 1517, 1519, 1537, 1694, 1767, 2911, 2939, 2945, 2998, 3043, 3046, 3054, 3089, 3091, 3102, 3106, 3122, 3134, 3138, 3152, 3176, 3239
Zero-point energy: 677 kJ/mol
Entropy at 298.15 K (vibrations below 60 cm^-1 counted as 60): 456.0 J/(mol K)
Rotational constants (GHz): 1.383, 0.726, 0.548

29
C=C[C@@H]1C[C@@H](N(C)C)CCC1=O
C -1.6141 -2.5693 -2.0925
C -0.3458 -2.2864 -1.8001
C 0.1254 -1.1272 -0.9775
C -0.9774 -0.1622 -0.5324
C -0.4249 0.9732 0.3285
N 0.2170 0.4606 1.5431
C -0.7047 -0.3322 2.3422
C 0.7440 1.5408 2.3623
C 0.5600 1.7642 -0.5307
C 1.7253 0.8820 -0.9800
C 1.2350 -0.3589 -1.6895
O 1.7001 -0.7202 -2.7479
H -1.8594 -3.4334 -2.6924
H -2.4384 -1.9556 -1.7567
H 0.4385 -2.9264 -2.1838
H 0.6031 -1.5107 -0.0662
H -1.7579 -0.7113 -0.0085
H -1.4508 0.2798 -1.4123
H -1.2623 1.6367 0.6072
H -0.9870 -1.2447 1.8231
H -0.2124 -0.6179 3.2694
H -1.6220 0.2222 2.5963
H 1.5592 2.0512 1.8562
H 1.1383 1.1242 3.2869
H -0.0262 2.2846 2.6199
H 0.9328 2.6451 -0.0118
H 0.0188 2.1294 -1.4059
H 2.4032 1.4086 -1.6482
H 2.2826 0.5539 -0.0990

CN[C@@]1(NC(C)=O)C[C@@]2(S)O[C@H]2C[C@@]1(O)S(=O)(=O)NCCO, C11H21N3O6S2

Vibrational wavenumbers, cm⁻¹: 16, 36, 50, 67, 68, 83, 91, 95, 110, 123, 131, 152, 171, 192, 212, 222, 245, 251, 268, 274, 282, 293, 303, 316, 332, 340, 348, 386, 405, 423, 445, 452, 491, 505, 509, 535, 556, 578, 582, 615, 630, 640, 666, 675, 708, 755, 776, 792, 830, 862, 886, 915, 922, 944, 953, 978, 993, 1016, 1028, 1042, 1063, 1067, 1073, 1080, 1116, 1130, 1136, 1138, 1164, 1166, 1178, 1191, 1198, 1219, 1247, 1281, 1292, 1296, 1328, 1333, 1370, 1377, 1383, 1395, 1404, 1405, 1421, 1455, 1458, 1469, 1476, 1477, 1484, 1493, 1493, 1504, 1507, 1514, 1520, 1540, 1554, 1704, 2694, 3019, 3040, 3051, 3058, 3067, 3073, 3096, 3110, 3118, 3125, 3131, 3137, 3138, 3142, 3166, 3324, 3587, 3596, 3602, 3836
Zero-point energy: 908 kJ/mol
Entropy at 298.15 K (vibrations below 60 cm^-1 counted as 60): 676.5 J/(mol K)
Rotational constants (GHz): 0.340, 0.186, 0.154

43
CN[C@@]1(NC(C)=O)C[C@@]2(S)O[C@H]2C[C@@]1(O)S(=O)(=O)NCCO
C -0.1619 -1.6854 -3.1320
N 0.0770 -0.6883 -2.0954
C -0.5280 -0.9515 -0.8015
N -1.9288 -0.5543 -1.0108
C -2.9324 -0.4894 -0.1108
C -4.1977 0.1470 -0.6112
O -2.8388 -0.8914 1.0498
C -0.5232 -2.4181 -0.3256
C 0.8371 -2.9205 0.0747
S 0.8780 -4.5136 0.8787
O 1.8934 -2.6504 -0.8524
C 1.9098 -1.9855 0.4207
C 1.6926 -0.4955 0.3919
C 0.2150 -0.1117 0.2850
O -0.3296 -0.3045 1.5558
S 0.1218 1.7006 -0.0530
O -1.2641 2.0287 -0.1775
O 1.0681 2.0552 -1.0646
N 0.6309 2.3861 1.3293
C 2.0435 2.6383 1.6130
C 2.2568 4.1125 1.8948
O 1.4627 4.5562 2.9794
H 0.2031 -1.2858 -4.0751
H 0.3347 -2.6405 -2.9439
H -1.2319 -1.8600 -3.2359
H 1.0689 -0.5408 -1.9991
H -2.0188 0.0449 -1.8166
H -4.3006 0.0821 -1.6914
H -5.0447 -0.3259 -0.1240
H -4.1713 1.1974 -0.3222
H -1.1940 -2.5180 0.5239
H -0.9211 -3.0433 -1.1255
H 0.2059 -5.1619 -0.0810
H 2.6953 -2.3436 1.0767
H 2.0500 -0.0731 1.3304
H 2.2860 -0.0590 -0.4115
H -1.2860 -0.5281 1.4855
H 0.0585 2.1120 2.1147
H 2.6333 2.3455 0.7461
H 2.3543 2.0467 2.4752
H 3.2944 4.2826 2.1783
H 2.0437 4.6881 0.9915
H 0.5580 4.6162 2.6653

CN[C@@]1(NC(C)=O)C[C@]2(S)O[C@@H]2C[C@]1(O)S(=O)(=O)NCCO, C11H21N3O6S2

Vibrational wavenumbers, cm⁻¹: 25, 34, 44, 47, 62, 73, 87, 100, 113, 128, 136, 163, 169, 183, 201, 220, 222, 237, 246, 253, 284, 289, 316, 334, 335, 347, 359, 366, 393, 404, 427, 440, 474, 497, 513, 526, 547, 554, 563, 592, 625, 631, 659, 688, 730, 764, 788, 826, 851, 868, 885, 894, 916, 932, 942, 960, 998, 1023, 1027, 1034, 1042, 1061, 1089, 1094, 1116, 1124, 1136, 1151, 1155, 1170, 1177, 1193, 1198, 1232, 1258, 1269, 1304, 1311, 1320, 1331, 1373, 1379, 1382, 1384, 1388, 1408, 1435, 1435, 1453, 1468, 1469, 1474, 1479, 1491, 1494, 1498, 1504, 1513, 1518, 1545, 1575, 1743, 2702, 2992, 3046, 3046, 3053, 3055, 3066, 3104, 3106, 3119, 3130, 3133, 3143, 3157, 3160, 3188, 3533, 3574, 3586, 3592, 3809
Zero-point energy: 908 kJ/mol
Entropy at 298.15 K (vibrations below 60 cm^-1 counted as 60): 681.9 J/(mol K)
Rotational constants (GHz): 0.379, 0.177, 0.145

43
CN[C@@]1(NC(C)=O)C[C@]2(S)O[C@@H]2C[C@]1(O)S(=O)(=O)NCCO
C -0.7273 -0.6156 -2.9341
N -1.2358 -1.0434 -1.6268
C -1.2181 -0.0627 -0.5337
N -1.1582 1.3189 -0.9582
C -2.1415 1.9356 -1.6683
C -1.8718 3.3838 -1.9877
O -3.1734 1.3761 -2.0040
C -2.4934 -0.3697 0.2844
C -2.5416 0.1829 1.6770
S -4.0126 -0.2244 2.6267
O -2.1856 1.5464 1.8421
C -1.3110 0.5367 2.3786
C 0.0254 0.4107 1.7039
C 0.0118 -0.3746 0.3918
O -0.0110 -1.7376 0.6798
S 1.6462 -0.0553 -0.4053
O 1.7072 1.3442 -0.7249
O 1.8655 -1.0588 -1.3932
N 2.7682 -0.2884 0.7439
C 3.1183 -1.6156 1.2547
C 4.6201 -1.6891 1.4446
O 5.3109 -1.5701 0.2234
H -0.7254 -1.4876 -3.5841
H 0.2943 -0.2658 -2.8569
H -1.3476 0.1594 -3.3861
H -2.1984 -1.3229 -1.7601
H -0.2749 1.7948 -0.8683
H -2.2608 3.6031 -2.9773
H -2.4098 3.9957 -1.2648
H -0.8146 3.6360 -1.9388
H -3.3426 0.0026 -0.2850
H -2.5783 -1.4543 0.3601
H -3.8918 -1.5506 2.4908
H -1.3133 0.4955 3.4608
H 0.7025 -0.1156 2.3768
H 0.4231 1.4134 1.5373
H -0.2613 -2.1488 -0.1692
H 2.8473 0.4880 1.3840
H 2.8045 -2.3414 0.5094
H 2.5965 -1.8282 2.1900
H 4.8826 -2.6590 1.8635
H 4.9422 -0.9191 2.1559
H 4.9332 -0.8250 -0.2525